A distorted molecule: calculated positions (Å) and forces (meV/Å, ±9); atoms in the order of the SMILES, hydrogens last

**CC(C)(C)CC(=O)NCN**

Energy above the relaxed shape: 5431 meV

atom x y z Fx Fy Fz
C1 -1.505 0.772 -2.274 1677 311 -4990
C2 -0.390 0.348 -1.472 5822 -617 4961
C3 -0.277 -1.189 -1.232 -2548 2283 7102
C4 1.127 0.700 -1.920 -2205 564 1087
C5 -0.501 1.127 0.018 -4098 -10771 -2271
C6 0.311 0.589 1.074 1711 -871 2999
O7 1.587 0.814 1.199 -4810 -1045 -230
N8 -0.452 -0.169 2.020 16661 3529 1039
C9 0.488 -0.600 3.303 -2495 -5171 -5814
N10 1.471 -1.664 2.856 229 1787 236
H11 -1.503 1.891 -2.483 -472 -1405 627
H12 -1.165 0.303 -3.369 -1542 1034 2265
H13 -2.392 0.299 -1.917 -926 182 -103
H14 0.351 -1.526 -0.292 118 998 -2547
H15 -0.119 -1.609 -2.122 493 -2467 -3048
H16 -1.217 -1.438 -0.620 243 -405 -1881
H17 0.990 1.765 -2.066 1043 451 -230
H18 1.904 0.454 -1.105 -1446 338 -1529
H19 1.227 0.222 -2.872 796 -327 -539
H20 -1.623 1.033 0.068 913 -307 1308
H21 -0.405 2.012 -0.118 2024 10856 -1849
H22 -1.274 -0.377 2.067 -11700 -2359 -105
H23 0.981 0.215 3.553 2013 3606 1561
H24 -0.251 -1.039 3.948 189 96 719
H25 1.024 -2.359 2.300 -871 -628 58
H26 2.157 -1.296 2.161 -819 339 1172